## Reaction energies (calculated, isolated molecules, 298.15 K, ±0.7 kcal/mol)

reaction: heat of reaction (kcal/mol)
CC(=O)Nc1cnc(O)nc1 + chlorine, ClCl = O=C(CCl)Nc1cnc(O)nc1 + hydrogen chloride, Cl: -26.7
CC(=O)Nc1cnc(O)nc1 + nitric acid, O[N+](=O)[O-] = CC(=O)Nc1cnc(O)nc1[N+](=O)[O-] + water, O: -27.3
CC(=O)C1COC(C(C)C)C1 + methane, C = CC(=O)C1COC(C)C1 + propane, CCC: 4.4
CC(=O)C1COC(C(C)C)C1 + water, O = CC(C)C1CC(C(C)(O)O)CO1: -6.0
CSC(C)(C)CC(F)(F)F + chlorine, ClCl = CSC(C)(CCl)CC(F)(F)F + hydrogen chloride, Cl: -27.2
CSC(C)(C)CC(F)(F)F + methane, C = CCC(F)(F)F + CSC(C)C: 1.2